Isomers of C5H10ClNO, calculated (isolated molecules, 298.15 K, machine-learned potential, ±0.18 kcal/mol)

isomer	enthalpy above the lowest of these (kcal/mol)
CO/C(C)=N/CCCl	0.0
CO/C(C)=N\CCCl	4.2